# Reaction enthalpies from bond strengths, calculated (gas phase, 298.15 K, bond dissociation enthalpies in kcal/mol, machine-learned potential, ±0.5 kcal/mol)

CN(C)CSCC(N)=O + CCl -> CN(C)C + NC(=O)CSCCl
Broken: N-C in CN(C)CSCC(N)=O 75.1, C-Cl in CCl 83.6
Formed: N-C in CN(C)C 78.8, C-Cl in NC(=O)CSCCl 75.5
ΔH = 158.7 - 154.3 = 4.4 kcal/mol